# Enthalpies of isomers (computed, isolated molecules, 298.15 K, from a machine-learned potential, ±0.2 kcal/mol)

## C13H18OS

{"isomer": "CS[C@H]1CCC[C@H](Cc2ccccc2)O1", "enthalpy_above_the_lowest_of_these_kcal_per_mol": 0.0}
{"isomer": "CS[C@H]1CCC[C@@H](Cc2ccccc2)O1", "enthalpy_above_the_lowest_of_these_kcal_per_mol": 1.1}

## C4H8O2

{"isomer": "O/C=C\\CCO", "enthalpy_above_the_lowest_of_these_kcal_per_mol": 0.0}
{"isomer": "O/C=C/CCO", "enthalpy_above_the_lowest_of_these_kcal_per_mol": 2.2}